**Conformers (calculated, isolated molecules, atoms numbered as in the SMILES, hydrogens last, machine-learned potential, ±0.004 eV)**

COCC[C@](N)(C#N)OC(C)=O

| conformer | shape | relative energy (eV) |
| --- | --- | --- |
| 1 | C1-O2-C3-C4 -178°; O2-C3-C4-C5 81°; C3-C4-C5-N6 -176°; C4-C5-N6-H20 64°; C4-C5-O9-C10 -64°; hydrogen bond N6-H···O12 2.24 Å | 0.000 |
| 2 | C1-O2-C3-C4 176°; O2-C3-C4-C5 -61°; C3-C4-C5-N6 78°; C4-C5-N6-H20 -168°; C4-C5-O9-C10 68°; hydrogen bond N6-H···O2 2.07 Å | 0.041 |
| 3 | C1-O2-C3-C4 180°; O2-C3-C4-C5 -179°; C3-C4-C5-N6 -176°; C4-C5-N6-H20 -164°; C4-C5-O9-C10 -178° | 0.046 |
| 4 | C1-O2-C3-C4 80°; O2-C3-C4-C5 -178°; C3-C4-C5-N6 180°; C4-C5-N6-H20 54°; C4-C5-O9-C10 179°; hydrogen bond N6-H···O12 2.25 Å | 0.060 |
| 5 | C1-O2-C3-C4 -174°; O2-C3-C4-C5 79°; C3-C4-C5-N6 62°; C4-C5-N6-H20 55°; C4-C5-O9-C10 -179°; hydrogen bond N6-H···O12 2.23 Å | 0.070 |

COCC[C@](N)(C#N)[Si](C)(C)C

| conformer | shape | relative energy (eV) |
| --- | --- | --- |
| 1 | C1-O2-C3-C4 176°; O2-C3-C4-C5 -60°; C3-C4-C5-N6 77°; C4-C5-N6-H20 -54°; C4-C5-Si9-C10 -171°; hydrogen bond N6-H···O2 2.13 Å | 0.000 |
| 2 | C1-O2-C3-C4 -72°; O2-C3-C4-C5 -61°; C3-C4-C5-N6 69°; C4-C5-N6-H20 -59°; C4-C5-Si9-C10 67°; hydrogen bond N6-H···O2 2.16 Å | 0.053 |
| 3 | C1-O2-C3-C4 180°; O2-C3-C4-C5 176°; C3-C4-C5-N6 63°; C4-C5-N6-H20 -64°; C4-C5-Si9-C10 -55° | 0.096 |
| 4 | C1-O2-C3-C4 178°; O2-C3-C4-C5 51°; C3-C4-C5-N6 43°; C4-C5-N6-H20 -69°; C4-C5-Si9-C10 63° | 0.107 |
| 5 | C1-O2-C3-C4 178°; O2-C3-C4-C5 57°; C3-C4-C5-N6 -72°; C4-C5-N6-H20 48°; C4-C5-Si9-C10 45°; hydrogen bond N6-H···O2 2.14 Å | 0.117 |

COCC[C@](N)(C#N)c1ccc(C#N)cc1

| conformer | shape | relative energy (eV) |
| --- | --- | --- |
| 1 | C1-O2-C3-C4 179°; O2-C3-C4-C5 -60°; C3-C4-C5-N6 75°; C4-C5-N6-H24 -173°; C4-C5-C9-C10 -81°; hydrogen bond N6-H···O2 2.08 Å | 0.000 |
| 2 | C1-O2-C3-C4 -74°; O2-C3-C4-C5 -63°; C3-C4-C5-N6 67°; C4-C5-N6-H24 -55°; C4-C5-C9-C10 -84°; hydrogen bond N6-H···O2 2.11 Å | 0.056 |
| 3 | C1-O2-C3-C4 176°; O2-C3-C4-C5 -58°; C3-C4-C5-N6 -165°; C4-C5-N6-H24 -174°; C4-C5-C9-C10 -77° | 0.095 |
| 4 | C1-O2-C3-C4 -179°; O2-C3-C4-C5 -178°; C3-C4-C5-N6 -179°; C4-C5-N6-H24 -176°; C4-C5-C9-C10 107° | 0.099 |
| 5 | C1-O2-C3-C4 -176°; O2-C3-C4-C5 75°; C3-C4-C5-N6 179°; C4-C5-N6-H24 -61°; C4-C5-C9-C10 -70° | 0.101 |